Geometry (computed, isolated molecules, Å, at the energy minimum)

55
C19H32FN3
H 4.3410 2.6513 1.2240
H -1.1954 2.2664 -1.2018
H 1.2548 -1.4252 1.2899
H -2.8964 -5.9480 -2.2386
H 1.1039 4.7727 0.4368
H -1.6924 -0.2378 -2.5635
C -1.0772 -0.8977 -0.6272
H 2.2003 3.4841 1.4128
C 1.0232 1.9740 0.4399
C 3.5825 2.0127 0.7672
H 4.9683 0.3941 0.5143
H 0.4599 4.2009 -1.1040
H -2.9573 -2.3480 -3.1512
H 4.1475 0.3892 2.0629
C 0.2361 4.3227 -0.0429
H -1.8939 -0.3731 -0.1247
H 2.0957 2.0206 2.3392
H -0.2569 0.4821 1.3347
C 3.5855 -1.7956 0.5846
C -3.6734 -4.2449 -1.2761
H -4.6594 -6.0600 -1.6951
C -0.9045 -2.2141 0.1271
C 1.6565 -0.4163 1.2497
H 0.2807 3.6569 2.6098
H -1.8587 1.6332 0.3029
C -2.7049 -2.1040 -2.1191
C -1.4920 -1.1854 -2.0645
H -1.6549 -3.9573 -1.8604
H 2.8160 -0.2792 -0.5854
H -1.9515 -3.8657 0.5890
C -0.5295 3.1934 2.0481
N 0.0790 -0.0206 -0.6426
C -2.4462 -3.3938 -1.3508
H -0.7858 2.2521 2.5381
H 1.8648 -0.1221 2.2797
H 0.8228 -0.4671 -1.1644
C -0.1609 2.9799 0.5782
H -2.1625 3.3045 -0.1375
C 0.5841 0.4971 0.6349
C -1.4142 2.5106 -0.1639
H 1.3540 2.0422 -0.6029
H -0.6951 -2.0537 1.1838
C 2.9916 -0.4582 0.4800
C 2.2102 2.3999 1.3206
H -3.5699 -1.6040 -1.6751
C 4.0049 0.5701 0.9947
H -4.5312 -3.7919 -0.7902
H -1.3997 3.8472 2.1201
N 4.0733 -2.8381 0.7000
F 0.2588 -2.8425 -0.3949
C -3.7486 -5.4829 -1.7603
N -2.0438 -3.0390 0.0148
H 3.6012 2.2332 -0.3043
H -0.5888 5.0308 0.0461
H -0.6513 -1.6556 -2.5823

Structure: C=C[C@H]1CC[C@H](N[C@H]2C[C@H](C#N)CCC[C@@H]2C(C)(C)C)[C@H](F)N1

55
C19H32FN3
C 4.5419 1.1542 -0.3954
H -1.9999 0.5281 -1.7164
H 1.9243 0.0663 -0.9974
H -0.7741 -1.8614 1.9342
C 2.2516 -1.0027 0.8351
H -1.3971 3.1836 -1.8438
H 5.1745 -1.8231 -0.8354
N 0.1005 -0.8378 -0.3645
H 2.2228 -0.0450 1.3555
H -4.4603 -1.6656 1.8972
H -3.1564 -3.0624 0.4418
H -2.2338 0.9913 1.2163
C 0.0840 1.6388 -0.1982
C -2.5753 -1.0703 1.0134
H -1.6825 -0.7452 2.9716
C 4.4068 0.0957 -1.1930
C -1.9743 0.2502 0.4509
C -2.6412 0.7268 -0.8523
H -0.0693 0.2225 1.3981
C -3.0137 2.2081 -0.8066
H 4.4778 1.0767 0.6815
H 3.6223 -3.0057 -1.7945
C 3.7061 -1.4850 0.6904
H -0.3025 -0.8435 -1.2961
H -2.2260 4.1971 -0.6815
H -2.2760 -2.3832 2.7004
N 0.9238 4.9545 0.1602
C 1.5515 -0.8438 -0.5162
C 0.1942 4.0565 0.1706
H 4.3623 -0.9643 1.3868
H -4.6368 -0.4152 0.6723
H 1.6772 -1.7081 1.4373
H 1.4784 -2.9139 -1.1255
C -1.8466 3.1880 -0.8478
N 3.3216 -2.0536 -1.6714
C 4.2031 -1.3308 -0.7466
H 3.7696 -2.5457 0.9367
H 4.7199 2.1375 -0.8052
H 1.1153 1.7703 0.1315
C -0.7170 2.9057 0.1577
H -1.6433 -2.5300 -0.2992
C -4.0012 -0.7657 1.4862
C -0.4393 0.3044 0.3736
H 4.4702 0.2201 -2.2680
C -2.6393 -2.2112 -0.0050
H -1.1262 2.8252 1.1681
H 0.1235 1.5694 -1.2888
H -3.5980 2.3808 0.1019
F 1.2770 -1.7051 -2.6830
H -3.6704 2.4460 -1.6456
C -1.7723 -1.5393 2.2266
H -3.9988 -0.0022 2.2664
H -3.5542 0.1611 -1.0299
C 1.9199 -1.9706 -1.4556
H -3.1946 -1.9285 -0.8998

Structure: C=C[C@H]1CC[C@H](N[C@H]2C[C@@H](C#N)CCC[C@H]2C(C)(C)C)[C@@H](F)N1

55
C19H32FN3
C 1.1324 3.1012 2.3327
F -0.3421 -3.4796 1.3342
C -3.2736 -1.6587 -0.9038
C -4.4827 -3.8404 -0.8890
C -4.9982 -4.5250 0.1302
H -3.8469 -1.3455 -1.7771
H 4.2723 1.8113 -2.2766
H -1.2512 0.8407 1.3736
C 3.9615 1.5415 -1.2664
H 3.7828 1.1389 1.2750
H 0.0198 3.0184 0.4851
H 1.0513 2.6428 3.3214
H 0.1607 0.6647 2.3851
H 2.4219 0.6923 2.2507
H 2.4122 0.6144 -3.3005
C -0.0648 2.6252 1.5018
H 0.6546 2.4301 -1.7261
H 0.0372 0.8343 -0.6430
C -3.1380 -3.1797 -0.9005
H -3.8366 -1.3685 -0.0146
C -1.0232 -3.0102 0.2198
C 1.7323 2.5708 -1.6387
H 4.2479 2.3574 -0.6027
H 1.9142 3.3922 -0.9493
C 2.0430 0.6786 0.1393
H -5.9844 -4.9596 0.0603
C 0.5140 0.4333 0.2530
C -1.2916 3.1985 2.0672
H -1.3670 -1.2206 -1.8277
H 4.5191 0.6506 -0.9719
C 2.7093 1.2950 1.3833
H -1.5912 -1.2477 1.2087
H 2.0906 2.8867 -2.6198
H -5.0608 -3.7129 -1.7975
C 2.4550 1.2792 -1.2400
H 0.8230 -1.4468 0.9724
N -2.3439 -3.5712 0.2604
H -2.0151 0.0896 -0.8503
H -0.4288 -3.3275 -0.6477
N -2.2573 3.6384 2.5282
C -1.0724 -1.4967 0.2734
C 2.1442 0.2311 -2.3147
C -1.9026 -0.9940 -0.9008
H 1.0579 4.1795 2.4799
H -2.2640 -4.5814 0.2933
H 2.6585 3.3887 0.8447
H -2.6334 -3.4653 -1.8397
C -0.1927 1.0914 1.4433
C 2.4864 2.7680 1.7229
H 2.7087 -0.6847 -2.1364
H 3.2484 3.0631 2.4474
H 2.4705 -0.3288 0.1026
H 1.0872 -0.0338 -2.3273
H -4.4552 -4.6520 1.0556
N 0.3009 -1.0170 0.2166

Structure: C=C[C@H]1CC[C@H](N[C@H]2C[C@@H](C#N)CCC[C@@H]2C(C)(C)C)[C@@H](F)N1